## Calculated conformers (isolated molecules, atoms numbered as in the SMILES, hydrogens last, ±0.1 kcal/mol)

### CC(C)(C)c1cccc(/C=C\S(C)(=O)=O)c1

conformer,shape,relative energy (kcal/mol)
1,C1-C2-C5-C6 0°; C8-C9-C10-C11 144°; C10-C11-S12-C13 -50°,0.00
2,C1-C2-C5-C6 60°; C8-C9-C10-C11 38°; C10-C11-S12-C13 50°,1.22
3,C1-C2-C5-C6 1°; C8-C9-C10-C11 -37°; C10-C11-S12-C13 -50°,1.28
4,C1-C2-C5-C6 119°; C8-C9-C10-C11 147°; C10-C11-S12-C13 -155°,1.58

### Oc1cc2ccc(Br)cc2o1

conformer,shape,relative energy (kcal/mol)
1,H12-O1-C2-C3 -178°,0.00
2,H12-O1-C2-C3 0°,0.93

### CC#CC(=O)C(=O)NC(C)=O

conformer,shape,relative energy (kcal/mol)
1,C3-C4-C6-O7 -1°; C4-C6-N8-C9 -179°; C6-N8-C9-C10 -1°,0.00
2,C3-C4-C6-O7 1°; C4-C6-N8-C9 -180°; C6-N8-C9-C10 -1°,0.01
3,C3-C4-C6-O7 0°; C4-C6-N8-C9 -179°; C6-N8-C9-C10 0°,0.02
4,C3-C4-C6-O7 -1°; C4-C6-N8-C9 -180°; C6-N8-C9-C10 179°,4.28
5,C3-C4-C6-O7 71°; C4-C6-N8-C9 21°; C6-N8-C9-C10 -176°,6.17